# Calculated conformers (gas phase, atoms numbered as in the SMILES, hydrogens last, machine-learned potential, ±0.004 eV)

## CO/C(=C\C(F)F)C1CC1

| conformer | shape | ΔE (eV) |
| --- | --- | --- |
| 1 | C1-O2-C3-C4 -149°; C3-C4-C5-F6 130°; O2-C3-C8-C9 -92° | 0.000 |
| 2 | C1-O2-C3-C4 -161°; C3-C4-C5-F6 -119°; O2-C3-C8-C9 148° | 0.009 |

## CO/C(=C\CCO)C1CC1

| conformer | shape | ΔE (eV) |
| --- | --- | --- |
| 1 | C1-O2-C3-C4 -142°; C3-C4-C5-C6 -85°; C4-C5-C6-O7 72°; C5-C6-O7-H19 -21°; O2-C3-C8-C9 -164° | 0.000 |
| 2 | C1-O2-C3-C4 151°; C3-C4-C5-C6 85°; C4-C5-C6-O7 -68°; C5-C6-O7-H19 13°; O2-C3-C8-C9 -143° | 0.009 |
| 3 | C1-O2-C3-C4 163°; C3-C4-C5-C6 -83°; C4-C5-C6-O7 67°; C5-C6-O7-H19 -7°; O2-C3-C8-C9 -148° | 0.029 |
| 4 | C1-O2-C3-C4 144°; C3-C4-C5-C6 96°; C4-C5-C6-O7 177°; C5-C6-O7-H19 63°; O2-C3-C8-C9 93° | 0.059 |
| 5 | C1-O2-C3-C4 -144°; C3-C4-C5-C6 -93°; C4-C5-C6-O7 -178°; C5-C6-O7-H19 -178°; O2-C3-C8-C9 -163° | 0.073 |

## CO/C(=C/Cc1ccccc1)C1CC1

| conformer | shape | ΔE (eV) |
| --- | --- | --- |
| 1 | C1-O2-C3-C4 0°; C3-C4-C5-C6 103°; C4-C5-C6-C7 126°; O2-C3-C12-C13 39° | 0.000 |
| 2 | C1-O2-C3-C4 1°; C3-C4-C5-C6 114°; C4-C5-C6-C7 -68°; O2-C3-C12-C13 -123° | 0.082 |
| 3 | C1-O2-C3-C4 -1°; C3-C4-C5-C6 -130°; C4-C5-C6-C7 64°; O2-C3-C12-C13 -34° | 0.086 |
| 4 | C1-O2-C3-C4 1°; C3-C4-C5-C6 -104°; C4-C5-C6-C7 -33°; O2-C3-C12-C13 -60° | 0.093 |
| 5 | C1-O2-C3-C4 -1°; C3-C4-C5-C6 -115°; C4-C5-C6-C7 109°; O2-C3-C12-C13 -108° | 0.094 |

## CO/C(=C\Cc1ccccc1)C1CC1

| conformer | shape | ΔE (eV) |
| --- | --- | --- |
| 1 | C1-O2-C3-C4 142°; C3-C4-C5-C6 102°; C4-C5-C6-C7 117°; O2-C3-C12-C13 92° | 0.000 |
| 2 | C1-O2-C3-C4 -149°; C3-C4-C5-C6 -100°; C4-C5-C6-C7 -113°; O2-C3-C12-C13 71° | 0.003 |
| 3 | C1-O2-C3-C4 -141°; C3-C4-C5-C6 118°; C4-C5-C6-C7 90°; O2-C3-C12-C13 -163° | 0.017 |
| 4 | C1-O2-C3-C4 -129°; C3-C4-C5-C6 66°; C4-C5-C6-C7 -115°; O2-C3-C12-C13 -164° | 0.029 |

## CO/C(=C/Oc1ccccc1)C1CC1

| conformer | shape | ΔE (eV) |
| --- | --- | --- |
| 1 | C1-O2-C3-C4 2°; C3-C4-O5-C6 128°; C4-O5-C6-C7 165°; O2-C3-C12-C13 -36° | 0.000 |
| 2 | C1-O2-C3-C4 -1°; C3-C4-O5-C6 -120°; C4-O5-C6-C7 13°; O2-C3-C12-C13 34° | 0.001 |
| 3 | C1-O2-C3-C4 1°; C3-C4-O5-C6 -128°; C4-O5-C6-C7 17°; O2-C3-C12-C13 -134° | 0.084 |
| 4 | C1-O2-C3-C4 -3°; C3-C4-O5-C6 -135°; C4-O5-C6-C7 16°; O2-C3-C12-C13 60° | 0.114 |

## CO/C(=C\Oc1ccccc1)C1CC1

| conformer | shape | ΔE (eV) |
| --- | --- | --- |
| 1 | C1-O2-C3-C4 24°; C3-C4-O5-C6 -124°; C4-O5-C6-C7 14°; O2-C3-C12-C13 -31° | 0.000 |
| 2 | C1-O2-C3-C4 -138°; C3-C4-O5-C6 -140°; C4-O5-C6-C7 -161°; O2-C3-C12-C13 -162° | 0.122 |
| 3 | C1-O2-C3-C4 137°; C3-C4-O5-C6 -56°; C4-O5-C6-C7 -29°; O2-C3-C12-C13 162° | 0.139 |
| 4 | C1-O2-C3-C4 145°; C3-C4-O5-C6 -59°; C4-O5-C6-C7 161°; O2-C3-C12-C13 -70° | 0.144 |